# Calculated vibrations (isolated molecules, harmonic)

## NC[C@H]1CC[C@@H](C(F)(F)F)C1, C7H12F3N

Vibrational wavenumbers, cm⁻¹: 29, 76, 110, 133, 209, 216, 250, 269, 310, 386, 416, 464, 522, 562, 588, 650, 667, 781, 832, 848, 884, 926, 952, 967, 994, 1040, 1055, 1083, 1099, 1124, 1156, 1190, 1206, 1213, 1238, 1254, 1282, 1303, 1309, 1323, 1347, 1352, 1358, 1396, 1426, 1440, 1495, 1499, 1511, 1518, 1662, 2964, 3024, 3035, 3049, 3068, 3068, 3091, 3102, 3116, 3123, 3507, 3591
Zero-point energy: 121.0 kcal/mol
Entropy at 298.15 K (vibrations below 60 cm^-1 counted as 60): 427.2 J/(mol K)
Rotational constants (GHz): 2.498, 0.571, 0.533

## N#C[C@H](O)[C@H](CCc1nc[nH]n1)C(=O)c1csnn1, C10H10N6O2S

Vibrational wavenumbers, cm⁻¹: 23, 29, 37, 46, 59, 98, 103, 119, 151, 160, 197, 218, 239, 264, 298, 327, 370, 442, 478, 506, 517, 557, 558, 565, 587, 609, 649, 672, 682, 735, 758, 776, 800, 837, 874, 879, 897, 907, 966, 969, 988, 997, 1018, 1025, 1054, 1103, 1109, 1127, 1166, 1179, 1207, 1232, 1281, 1290, 1304, 1325, 1332, 1346, 1360, 1380, 1386, 1402, 1453, 1483, 1488, 1488, 1510, 1513, 1566, 1730, 2286, 3050, 3070, 3090, 3105, 3110, 3124, 3265, 3271, 3678, 3749
Zero-point energy: 132.4 kcal/mol
Entropy at 298.15 K (vibrations below 60 cm^-1 counted as 60): 564.8 J/(mol K)
Rotational constants (GHz): 0.423, 0.258, 0.192

## CN[C@]1(OC)CCNC[C@@H]1/N=C/c1cccc2ncccc12, C17H22N4O

Vibrational wavenumbers, cm⁻¹: 15, 35, 47, 72, 96, 106, 119, 149, 162, 171, 179, 182, 209, 246, 263, 280, 312, 321, 342, 364, 389, 407, 428, 456, 476, 484, 509, 528, 549, 563, 575, 610, 636, 663, 685, 719, 750, 761, 774, 814, 824, 828, 843, 861, 903, 923, 930, 942, 970, 982, 990, 996, 1001, 1023, 1039, 1045, 1063, 1074, 1088, 1096, 1110, 1134, 1155, 1164, 1170, 1179, 1181, 1183, 1205, 1216, 1229, 1232, 1249, 1255, 1279, 1292, 1316, 1345, 1349, 1366, 1373, 1388, 1400, 1404, 1421, 1432, 1451, 1452, 1463, 1470, 1479, 1487, 1497, 1502, 1503, 1507, 1511, 1525, 1534, 1542, 1614, 1636, 1652, 1687, 2992, 2998, 3005, 3018, 3040, 3045, 3052, 3090, 3094, 3095, 3095, 3105, 3131, 3137, 3164, 3175, 3198, 3200, 3214, 3232, 3507, 3550
Zero-point energy: 235.2 kcal/mol
Entropy at 298.15 K (vibrations below 60 cm^-1 counted as 60): 598.4 J/(mol K)
Rotational constants (GHz): 0.528, 0.159, 0.146

## C=Cc1ccc(C(C)=O)nn1, C8H8N2O

Vibrational wavenumbers, cm⁻¹: 42, 60, 109, 134, 157, 254, 256, 342, 382, 430, 436, 532, 581, 597, 648, 677, 688, 809, 827, 872, 944, 970, 1015, 1028, 1041, 1048, 1060, 1084, 1152, 1182, 1238, 1309, 1316, 1381, 1412, 1441, 1465, 1474, 1478, 1595, 1625, 1682, 1757, 3059, 3132, 3160, 3173, 3191, 3204, 3223, 3251
Zero-point energy: 91.4 kcal/mol
Entropy at 298.15 K (vibrations below 60 cm^-1 counted as 60): 418.5 J/(mol K)
Rotational constants (GHz): 3.553, 0.608, 0.521

## NC(=O)[C@]1(C(F)(F)F)C[C@@H](OC(F)(F)F)OC[C@H]1O, C8H9F6NO4

Vibrational wavenumbers, cm⁻¹: 29, 47, 55, 76, 80, 112, 151, 161, 172, 184, 252, 279, 296, 314, 324, 329, 357, 392, 419, 433, 447, 456, 490, 515, 534, 540, 565, 589, 615, 632, 663, 675, 696, 726, 767, 805, 866, 912, 919, 951, 999, 1035, 1101, 1104, 1115, 1129, 1142, 1160, 1167, 1213, 1222, 1234, 1261, 1268, 1288, 1303, 1314, 1320, 1348, 1375, 1386, 1390, 1417, 1434, 1452, 1485, 1504, 1638, 1767, 3032, 3081, 3090, 3104, 3136, 3144, 3592, 3724, 3783
Zero-point energy: 121.6 kcal/mol
Entropy at 298.15 K (vibrations below 60 cm^-1 counted as 60): 554.2 J/(mol K)
Rotational constants (GHz): 0.701, 0.223, 0.218

## CO/C(CCc1ccccc1)=N\CC(F)(F)F, C12H14F3NO

Vibrational wavenumbers, cm⁻¹: 6, 33, 45, 64, 70, 83, 100, 143, 165, 204, 217, 249, 325, 338, 356, 363, 393, 412, 489, 501, 540, 553, 566, 605, 628, 660, 698, 715, 768, 776, 803, 865, 873, 917, 950, 959, 974, 992, 1008, 1018, 1023, 1050, 1086, 1110, 1123, 1161, 1169, 1176, 1180, 1191, 1199, 1208, 1231, 1237, 1284, 1308, 1322, 1333, 1361, 1368, 1390, 1439, 1470, 1486, 1488, 1490, 1498, 1514, 1516, 1533, 1631, 1654, 1735, 3043, 3045, 3056, 3080, 3094, 3110, 3130, 3134, 3162, 3165, 3174, 3186, 3196, 3207
Zero-point energy: 154.6 kcal/mol
Entropy at 298.15 K (vibrations below 60 cm^-1 counted as 60): 543.7 J/(mol K)
Rotational constants (GHz): 0.823, 0.248, 0.231